# Conformers of CN(C)[C@]12CCCOCC[C@@H]1[C@H](/C=N\O)[C@@H](S(N)(=O)=O)C2 (computed, gas phase, atoms numbered as in the SMILES, hydrogens last, from a machine-learned potential, ±0.1 kcal/mol)

conformer,shape,relative energy (kcal/mol)
1,C1-N2-C4-C5 -75°; C11-C12-C13-N14 97°; C13-N14-O15-H41 175°; C12-C16-S17-N18 57°; C16-S17-N18-H43 -113°,0.00
2,C1-N2-C4-C5 -50°; C11-C12-C13-N14 128°; C13-N14-O15-H41 -174°; C12-C16-S17-N18 -59°; C16-S17-N18-H43 64°; hydrogen bond N18-H···O15 2.06 Å,0.53
3,C1-N2-C4-C5 -176°; C11-C12-C13-N14 86°; C13-N14-O15-H41 176°; C12-C16-S17-N18 -179°; C16-S17-N18-H43 -118°,1.77
4,C1-N2-C4-C5 177°; C11-C12-C13-N14 122°; C13-N14-O15-H41 -175°; C12-C16-S17-N18 -61°; C16-S17-N18-H43 -142°; hydrogen bond N18-H···O15 2.29 Å,2.96
5,C1-N2-C4-C5 59°; C11-C12-C13-N14 100°; C13-N14-O15-H41 176°; C12-C16-S17-N18 57°; C16-S17-N18-H43 -114°,4.03